## Conformers (calculated, isolated molecules, atoms numbered as in the SMILES, hydrogens last, from a machine-learned potential, ±0.1 kcal/mol)

### CC(=O)Oc1cc(C(F)(F)F)on1

{"conformer": "1", "shape": "C1-C2-O4-C5 -180°; C2-O4-C5-C6 -29°; C6-C7-C8-F9 -120°", "delta_e_kcal_per_mol": 0.00}
{"conformer": "2", "shape": "C1-C2-O4-C5 -180°; C2-O4-C5-C6 -1°; C6-C7-C8-F9 0°", "delta_e_kcal_per_mol": 0.10}
{"conformer": "3", "shape": "C1-C2-O4-C5 17°; C2-O4-C5-C6 -141°; C6-C7-C8-F9 1°", "delta_e_kcal_per_mol": 4.38}

### CC(C)[C@H]1CCC(=O)[C@H](S)C1

{"conformer": "1", "shape": "C1-C2-C4-C5 180°; C7-C9-S10-H25 61°", "delta_e_kcal_per_mol": 0.00}
{"conformer": "2", "shape": "C1-C2-C4-C5 -66°; C7-C9-S10-H25 -73°", "delta_e_kcal_per_mol": 1.18}
{"conformer": "3", "shape": "C1-C2-C4-C5 -67°; C7-C9-S10-H25 173°", "delta_e_kcal_per_mol": 1.98}
{"conformer": "4", "shape": "C1-C2-C4-C5 179°; C7-C9-S10-H25 171°", "delta_e_kcal_per_mol": 1.99}
{"conformer": "5", "shape": "C1-C2-C4-C5 -60°; C7-C9-S10-H25 57°", "delta_e_kcal_per_mol": 3.13}

### C=Cc1cccc(N(C)[C@H]2c3scnc3[C@@H](SC)C[C@H]2[N+](=O)[O-])c1

{"conformer": "1", "shape": "C1-C2-C3-C4 9°; C6-C7-N8-C9 -173°; C7-N8-C10-C11 107°; C15-C16-S17-C18 -79°; C19-C20-N21-O22 17°", "delta_e_kcal_per_mol": 0.00}
{"conformer": "2", "shape": "C1-C2-C3-C4 -170°; C6-C7-N8-C9 13°; C7-N8-C10-C11 99°; C15-C16-S17-C18 52°; C19-C20-N21-O22 19°", "delta_e_kcal_per_mol": 0.14}
{"conformer": "3", "shape": "C1-C2-C3-C4 2°; C6-C7-N8-C9 119°; C7-N8-C10-C11 -46°; C15-C16-S17-C18 53°; C19-C20-N21-O22 10°", "delta_e_kcal_per_mol": 0.42}
{"conformer": "4", "shape": "C1-C2-C3-C4 3°; C6-C7-N8-C9 -16°; C7-N8-C10-C11 148°; C15-C16-S17-C18 -80°; C19-C20-N21-O22 -156°", "delta_e_kcal_per_mol": 0.53}
{"conformer": "5", "shape": "C1-C2-C3-C4 0°; C6-C7-N8-C9 161°; C7-N8-C10-C11 149°; C15-C16-S17-C18 52°; C19-C20-N21-O22 -155°", "delta_e_kcal_per_mol": 1.11}